Isomers (computed, isolated molecules, 298.15 K)

C8H10 (±0.18 kcal/mol):

isomer: enthalpy above the lowest of these (kcal/mol)
- C=C[C@H]1C[C@H]1C#CC: 0.0
- C=C[C@H]1C[C@@H]1C#CC: 0.7

C9H19BFN3O5S (±0.3 kcal/mol):

- COC[C@H]1N[C@H](S(N)(=O)=O)[C@H]2[C@@H](F)[C@H](B(O)O)CN[C@@H]21: 0.0
- COC[C@H]1N[C@H](S(N)(=O)=O)[C@@H]2[C@H](F)[C@H](B(O)O)CN[C@H]21: 4.4
- COC[C@H]1N[C@H](S(N)(=O)=O)[C@H]2[C@@H](F)[C@H](B(O)O)CN[C@H]21: 5.1
- COC[C@H]1N[C@H](S(N)(=O)=O)[C@@H]2[C@H](F)[C@@H](B(O)O)CN[C@H]21: 6.4

C7H9N3O2S (±0.6 kcal/mol):

- CC(=O)Nc1csc(NC(C)=O)n1: 0.0
- C#Cn1cc(NC)cc1S(N)(=O)=O: 95.8

C13H18N6O3S (±0.3 kcal/mol):

- COc1cccc(N([C@H](C)n2ncnn2)S(=O)(=O)[C@@H]2CN2)c1C: 0.0
- COc1cccc(N([C@H](C)n2ncnn2)S(=O)(=O)[C@H]2CN2)c1C: 1.6

C10H14Si (±0.5 kcal/mol):

- C=CC[SiH2]Cc1ccccc1: 0.0
- C=CCCc1cccc([SiH3])c1: 9.8
- c1ccc([SiH2]CC2CC2)cc1: 10.3

C11H10N2S (±0.6 kcal/mol):

- c1cc2c3c(ccc2nn1)SCCC3: 0.0
- c1cc2ccc3c(c2nn1)CSCC3: 1.0

C7H11F3N2O2 (±0.2 kcal/mol):

- O/N=C\[C@]1(OC(F)(F)F)CCCCN1: 0.0
- O/N=C/[C@]1(OC(F)(F)F)CCCCN1: 1.4

C9H18N2O2 (±0.6 kcal/mol):

- CC(C)(C)[C@H]1CN[C@@](O)(C(N)=O)C1: 0.0
- C[C@H]1CCC[C@](CO)(N(N)C=O)C1: 32.0